Computed bond lengths and angles (isolated molecules, atoms numbered as in the SMILES, hydrogens last)

CS[C@H]1O[C@@H]1S(C)(=O)=O:

bond,length (Å)
C1-S2,1.804
S2-C3,1.761
C3-O4,1.442
O4-C5,1.414
C5-S6,1.781
S6-C7,1.762
S6=O8,1.432
S6=O9,1.431
C5-C3,1.460

angle,value (degrees)
C1-S2-C3,98.2
S2-C3-O4,118.7
S2-C3-C5,118.8
O4-C3-C5,58.3
C3-O4-C5,61.5
O4-C5-S6,115.0
O4-C5-C3,60.2
S6-C5-C3,117.9
C5-S6-C7,102.1
C5-S6-O8,106.5
C5-S6-O9,108.1
C7-S6-O8,109.4
C7-S6-O9,108.1
O8-S6-O9,120.9

CS[C@H]1O[C@H]1[Si](C)(C)C:

bond,length (Å)
C1-S2,1.803
S2-C3,1.772
C3-O4,1.416
O4-C5,1.460
C5-Si6,1.892
Si6-C7,1.868
Si6-C8,1.859
Si6-C9,1.866
C5-C3,1.471

angle,value (degrees)
C1-S2-C3,97.9
S2-C3-O4,118.6
S2-C3-C5,120.7
O4-C3-C5,60.7
C3-O4-C5,61.5
O4-C5-Si6,117.3
O4-C5-C3,57.8
Si6-C5-C3,126.1
C5-Si6-C7,105.8
C5-Si6-C8,110.0
C5-Si6-C9,109.1
C7-Si6-C8,110.0
C7-Si6-C9,109.6
C8-Si6-C9,112.2